(CaC2)3 clusters (from a machine-learned potential, ±0.5 kcal/mol), calculated:

isomer,shape,neighbours per atom,relative energy (kcal/mol)
A,compact,3.6,0
B,flattened,3.3,6
C,long,3.1,6
D,long,3.1,7
E,flattened,3.6,8

Isomer A (Å):
C 0.084 -2.637 -0.062
C -1.081 1.321 0.643
Ca 0.871 2.760 0.380
Ca 0.553 -0.572 -0.959
C -0.004 -2.047 1.047
C 2.172 0.725 0.541
C -0.884 1.483 -0.592
C 2.101 1.195 1.709
Ca 0.077 -0.120 2.330

Neighbours:
C: 3 with 1 C and 2 Ca, 2 with 1 C and 3 Ca, 1 with 1 C and 1 Ca
Ca: 2 with 4 C, 1 with 5 C

Isomer B (Å):
atom,x,y,z
C,-3.319,1.838,-4.022
Ca,-1.484,-3.267,-3.649
C,-2.273,1.622,-4.699
C,-1.340,-1.259,-2.098
Ca,-1.586,1.140,-2.508
C,-2.844,-2.670,-5.658
Ca,-3.568,-0.540,-4.835
C,-2.264,-3.787,-5.716
C,-2.476,-1.214,-2.642

Neighbours:
C: 4 with 1 C and 2 Ca, 1 with 1 C and 1 Ca, 1 with 1 C and 3 Ca
Ca: 3 with 4 C

Isomer C (Å):
atom,x,y,z
C,0.713,0.355,4.559
Ca,-1.506,1.192,3.780
C,0.106,1.095,5.378
C,0.098,-3.711,0.774
Ca,-1.505,-2.110,0.598
C,-0.808,0.159,1.545
Ca,1.305,-0.807,2.550
C,0.710,-2.862,1.475
C,-2.062,0.074,1.636

Neighbours:
C: 3 with 1 C and 2 Ca, 2 with 1 C and 1 Ca, 1 with 1 C and 3 Ca
Ca: 2 with 4 C, 1 with 3 C